## Computed geometry and vibrations (isolated molecules, Å, at the energy minimum)

### CP(C)CC(=O)/C=C/C1CCC1, C10H17OP

29
C10H17OP
H 3.3205 -0.1327 1.0436
O -0.4882 2.5315 1.9749
C -1.2047 -0.2633 -1.8972
H 0.5900 -0.5272 -3.2605
C -0.5352 1.3825 1.5632
H 1.8457 2.3430 2.6905
H -0.7651 -0.9580 0.1232
C 2.1627 1.5193 3.3289
C -1.3444 -1.7062 -3.4958
C -0.2251 0.2323 2.4786
H -1.0217 2.0495 -0.4297
H 3.2510 1.4963 3.3861
C -2.2619 -1.3171 -2.3176
H -1.4029 0.6878 -2.3925
C 2.2380 -0.0152 0.9960
C -0.9337 -0.0545 -0.4553
H -0.6008 0.4794 3.4714
C -0.8552 1.1422 0.1400
H 0.3162 -1.8225 -2.0780
H 1.8397 -0.8333 0.3970
H -2.3146 -2.1180 -1.5793
H -0.6947 -0.6959 2.1590
C -0.1694 -1.0822 -2.7150
H -1.2772 -2.7571 -3.7649
H -3.2667 -0.9617 -2.5322
H 1.7747 1.6857 4.3327
P 1.5931 -0.1102 2.7151
H 2.0081 0.9297 0.5032
H -1.5784 -1.1242 -4.3856

Frequencies (harmonic, cm-1): 28, 38, 50, 84, 113, 154, 167, 173, 211, 226, 240, 256, 314, 316, 365, 390, 489, 550, 618, 645, 685, 726, 747, 777, 790, 804, 842, 849, 878, 913, 929, 940, 941, 954, 972, 993, 1008, 1040, 1099, 1128, 1191, 1199, 1207, 1230, 1258, 1259, 1266, 1284, 1290, 1305, 1321, 1324, 1336, 1382, 1460, 1461, 1466, 1476, 1479, 1482, 1492, 1517, 1684, 1708, 3030, 3034, 3054, 3057, 3070, 3070, 3072, 3118, 3120, 3123, 3124, 3125, 3127, 3131, 3137, 3143, 3164
Zero-point energy: 653 kJ/mol
Entropy at 298.15 K (vibrations below 60 cm^-1 counted as 60): 498.3 J/(mol K)
Rotational constants (GHz): 1.577, 0.367, 0.328

### CP(C)CC(=O)/C=C\C1CCC1, C10H17OP

29
C10H17OP
H 2.8987 -3.1095 1.1433
C 0.3566 -2.3363 -0.4720
C 1.1002 -3.6473 -0.1376
H 0.9432 -1.5649 1.4578
H 1.2375 -4.3712 -0.9368
H -1.0647 2.5670 2.1553
C -0.5534 2.4974 1.1954
H 0.2659 3.2154 1.1776
C 1.3606 -1.5933 0.4534
P -1.8017 3.0448 -0.0803
H -0.6957 -2.2450 -0.2177
O -0.7223 0.1374 1.3859
H -0.1368 2.8990 -1.8581
C 2.3170 -2.7939 0.2800
C -3.1111 1.7900 0.1797
H 2.9880 -2.6320 -0.5652
H -0.8878 1.3096 -1.6008
C 1.8206 -0.2431 0.0348
H 1.6588 1.8369 -0.1295
C -1.0705 2.3841 -1.6337
H 0.5083 -2.0522 -1.5138
C -0.0668 1.0908 0.9934
H -2.7186 0.7736 0.1939
H -3.6191 1.9837 1.1235
C 1.2039 0.9309 0.2511
H -3.8405 1.8903 -0.6242
H 2.7459 -0.2140 -0.5340
H 0.6527 -4.1436 0.7218
H -1.7688 2.5953 -2.4433

Frequencies (harmonic, cm-1): 10, 30, 60, 77, 112, 157, 173, 188, 221, 229, 247, 255, 303, 334, 354, 415, 485, 594, 616, 683, 719, 725, 731, 764, 791, 794, 825, 839, 881, 914, 924, 939, 943, 961, 973, 989, 1002, 1046, 1088, 1111, 1146, 1191, 1203, 1235, 1242, 1246, 1256, 1265, 1274, 1280, 1320, 1335, 1346, 1453, 1456, 1464, 1466, 1479, 1481, 1484, 1491, 1517, 1651, 1719, 3028, 3032, 3049, 3057, 3061, 3071, 3096, 3115, 3116, 3122, 3123, 3124, 3127, 3128, 3129, 3140, 3173
Zero-point energy: 653 kJ/mol
Entropy at 298.15 K (vibrations below 60 cm^-1 counted as 60): 496.0 J/(mol K)
Rotational constants (GHz): 1.739, 0.375, 0.361

### C#CCC(=O)Nc1cccc(SC)c1, C11H11NOS

25
C11H11NOS
C -1.4119 -1.0111 1.0403
H -1.9355 3.7538 -2.7538
C 0.0891 0.8754 -0.7540
C 0.8946 1.6791 -1.5589
C -1.9047 -2.0761 2.0238
H 2.4995 -1.1482 0.5352
H 3.9090 0.2851 -0.9011
H -0.9751 1.0135 -0.6949
C -1.4960 2.9469 -2.1728
C 2.2750 1.4669 -1.6139
H 0.7589 -4.2346 3.4801
S 0.2601 2.9869 -2.5462
H 0.4568 -1.6827 1.3447
C -0.8835 -2.9374 2.6077
H 2.8931 2.0941 -2.2413
H -2.6424 -2.6709 1.4862
C 2.0528 -0.3565 -0.0519
C 2.8419 0.4511 -0.8600
H -2.4428 -1.5426 2.8068
H -1.6784 3.1268 -1.1161
C -0.0013 -3.6206 3.0641
N -0.0708 -0.9916 0.8346
C 0.6766 -0.1425 -0.0017
O -2.2208 -0.2682 0.5181
H -1.9443 2.0035 -2.4750

Frequencies (harmonic, cm-1): 22, 48, 61, 76, 85, 120, 171, 223, 244, 262, 296, 314, 335, 369, 435, 443, 508, 529, 556, 591, 646, 651, 669, 678, 698, 724, 753, 785, 882, 907, 929, 948, 952, 974, 982, 995, 1001, 1013, 1113, 1130, 1188, 1234, 1243, 1282, 1307, 1316, 1348, 1363, 1454, 1465, 1477, 1491, 1510, 1580, 1637, 1647, 1751, 2175, 3048, 3070, 3114, 3141, 3150, 3174, 3186, 3204, 3271, 3458, 3585
Zero-point energy: 508 kJ/mol
Entropy at 298.15 K (vibrations below 60 cm^-1 counted as 60): 499.3 J/(mol K)
Rotational constants (GHz): 1.182, 0.327, 0.257